Calculated oxime formation with NO by substituent (isolated molecules, 298.15 K, ±2 kJ/mol)

| substituent | molecule | product | reaction enthalpy (kJ/mol) |
| --- | --- | --- | --- |
| H | CC(=O)C(O)CC(=O)O | CC(=NO)C(O)CC(=O)O + O | -45 |
| 2-furyl | O=C(O)CC(O)C(=O)Cc1ccco1 | O=C(O)CC(O)C(Cc1ccco1)=NO + O | -36 |
| isopropyl | CC(C)CC(=O)C(O)CC(=O)O | CC(C)CC(=NO)C(O)CC(=O)O + O | -45 |
| carboxy | O=C(O)CC(=O)C(O)CC(=O)O | O=C(O)CC(=NO)C(O)CC(=O)O + O | -45 |
| carboxymethyl | O=C(O)CCC(=O)C(O)CC(=O)O | O=C(O)CCC(=NO)C(O)CC(=O)O + O | -35 |
| 4-methylphenyl | Cc1ccc(CC(=O)C(O)CC(=O)O)cc1 | Cc1ccc(CC(=NO)C(O)CC(=O)O)cc1 + O | -38 |